Computed positions (Å), a relaxed molecule. Atoms in the order of the SMILES, hydrogens last

atom x y z
O1 -1.77 2.13 1.03
C2 -1.83 0.96 0.72
C3 -2.55 0.49 -0.51
C4 -3.02 1.63 -1.38
F5 -3.68 1.11 -2.48
C6 -1.12 -0.11 1.55
C7 0.23 -0.39 0.95
C8 1.22 0.60 0.99
C9 2.47 0.37 0.42
C10 2.70 -0.85 -0.20
N11 4.01 -1.10 -0.80
O12 4.85 -0.21 -0.72
O13 4.19 -2.17 -1.35
C14 1.74 -1.84 -0.26
C15 0.50 -1.60 0.32
H16 -3.41 -0.12 -0.19
H17 -1.90 -0.18 -1.07
H18 -3.70 2.29 -0.84
H19 -2.17 2.22 -1.74
H20 -1.02 0.28 2.56
H21 -1.72 -1.02 1.57
H22 1.01 1.54 1.47
H23 3.25 1.12 0.44
H24 1.97 -2.78 -0.75
H25 -0.26 -2.37 0.28

SMILES: O=C(CCF)Cc1ccc([N+](=O)[O-])cc1